# Computed bond lengths and angles of COC(=C=O)Cc1ccc(C(F)(F)F)cc1 (isolated molecules, atoms numbered as in the SMILES, hydrogens last)

| bond | length (Å) |
| --- | --- |
| C1-O2 | 1.428 |
| O2-C3 | 1.383 |
| C3=C4 | 1.323 |
| C4=O5 | 1.167 |
| C3-C6 | 1.500 |
| C6-C7 | 1.508 |
| C7:C8 | 1.395 |
| C8:C9 | 1.387 |
| C9:C10 | 1.392 |
| C10-C11 | 1.499 |
| C11-F12 | 1.337 |
| C11-F13 | 1.337 |
| C11-F14 | 1.342 |
| C10:C15 | 1.389 |
| C15:C16 | 1.390 |
| C16:C7 | 1.392 |

| angle | value (degrees) |
| --- | --- |
| C1-O2-C3 | 113.7 |
| O2-C3-C4 | 118.8 |
| O2-C3-C6 | 118.8 |
| C4-C3-C6 | 122.2 |
| C3-C4-O5 | 179.1 |
| C3-C6-C7 | 111.7 |
| C6-C7-C8 | 120.5 |
| C6-C7-C16 | 120.5 |
| C8-C7-C16 | 119.0 |
| C7-C8-C9 | 120.8 |
| C8-C9-C10 | 119.6 |
| C9-C10-C11 | 119.8 |
| C9-C10-C15 | 120.3 |
| C11-C10-C15 | 119.8 |